Calculated geometry (gas phase, Å, at the energy minimum)

38
C11H23N2OP
H -2.9939 0.9163 1.5825
C 1.2677 0.7201 0.5583
H 3.8572 -1.0298 1.1860
P 3.0682 1.0622 0.2254
C 0.4360 0.1204 -0.5675
C -3.1896 1.0433 0.5163
H -0.0791 -2.8375 -0.6556
H -0.7890 0.8169 2.3784
H 0.4136 0.8271 -1.4086
H -0.5265 -0.7770 3.0927
C -0.0774 -2.0108 -1.3652
H -4.8861 -0.1017 0.5667
H -1.2983 1.9422 0.1825
C -0.3842 -0.1900 2.1853
C 3.0401 1.4173 -1.5779
H 1.5020 -1.0760 1.7287
N -3.9996 -0.0954 0.0799
C -1.0243 -0.1781 -0.1864
N -1.0526 -0.8807 1.0932
H 1.6313 0.4187 2.6664
C 3.8108 -0.6172 0.1791
H 4.8354 -0.5121 -0.1797
H -1.5703 -0.6910 -2.2112
C 1.0933 -0.0725 1.8529
H -2.2258 -1.8105 -1.0019
H 2.4582 2.3184 -1.7721
H -4.2147 -0.0095 -0.9059
H 4.0621 1.6078 -1.9049
H 3.2581 -1.2937 -0.4684
H -2.0540 1.3631 -1.2818
H 0.1086 -2.3950 -2.3680
H -3.6985 2.0068 0.4024
H -2.0148 -1.1010 1.3170
C -1.3642 -1.2039 -1.2694
O 0.9837 -1.1147 -1.0141
H 2.6300 0.5866 -2.1525
C -1.8690 1.1080 -0.2343
H 0.8557 1.7229 0.7317

Structure: CP(C)[C@@H]1CCN[C@]2(CCN)CCO[C@H]12